# Calculated bond dissociation enthalpies (gas phase, 298.15 K, machine-learned potential, ±0.02 eV)

## CCC1CCC(F)CC1

| bond | radicals formed | bond dissociation enthalpy (eV) |
| --- | --- | --- |
| C-C | [CH3] + [CH2]C1CCC(F)CC1 | 3.872 |
| C-C | [CH2]C + FC1CC[CH]CC1 | 3.815 |
| C-F | CCC1CC[CH]CC1 + [F] | 5.013 |
| C-H | [CH2]CC1CCC(F)CC1 + [H] | 4.392 |
| C-H | C[CH]C1CCC(F)CC1 + [H] | 4.282 |
| C-H | CC[C]1CCC(F)CC1 + [H] | 4.230 |
| C-H | CCC1[CH]CC(F)CC1 + [H] | 4.293 |
| C-H | CCC1C[CH]C(F)CC1 + [H] | 4.350 |
| C-H | CCC1CC[C](F)CC1 + [H] | 4.265 |

## O=S(=O)(C=Cn1ncnn1)NC1CCCCC1

| bond | radicals formed | bond dissociation enthalpy (eV) |
| --- | --- | --- |
| C-S | O=[S](=O)NC1CCCCC1 + [CH]=Cn1ncnn1 | 3.654 |
| C-N | [CH]=CS(=O)(=O)NC1CCCCC1 + C1=N[N]N=N1 | 4.890 |
| N-S | O=[S](=O)C=Cn1ncnn1 + [NH]C1CCCCC1 | 3.365 |
| C-N | [NH]S(=O)(=O)C=Cn1ncnn1 + [CH]1CCCCC1 | 3.988 |
| C-H | O=S(=O)([C]=Cn1ncnn1)NC1CCCCC1 + [H] | 4.970 |
| C-H | O=S(=O)(C=[C]n1ncnn1)NC1CCCCC1 + [H] | 4.962 |
| C-H | O=S(=O)(C=Cn1n[c]nn1)NC1CCCCC1 + [H] | 5.276 |
| N-H | O=S(=O)(C=Cn1ncnn1)[N]C1CCCCC1 + [H] | 4.375 |
| C-H | O=S(=O)(C=Cn1ncnn1)N[C]1CCCCC1 + [H] | 4.136 |
| C-H | O=S(=O)(C=Cn1ncnn1)NC1[CH]CCCC1 + [H] | 4.330 |
| C-H | O=S(=O)(C=Cn1ncnn1)NC1C[CH]CCC1 + [H] | 4.301 |
| C-H | O=S(=O)(C=Cn1ncnn1)NC1CC[CH]CC1 + [H] | 4.311 |

## CN(C)c1cccc2ccc(S)cc12

| bond | radicals formed | bond dissociation enthalpy (eV) |
| --- | --- | --- |
| C-N | [CH3] + C[N]c1cccc2ccc(S)cc12 | 2.838 |
| C-N | C[N]C + Sc1ccc2ccc[c]c2c1 | 4.079 |
| C-S | CN(C)c1cccc2cc[c]cc12 + [SH] | 3.818 |
| C-H | [CH2]N(C)c1cccc2ccc(S)cc12 + [H] | 4.000 |
| C-H | CN(C)c1[c]ccc2ccc(S)cc12 + [H] | 4.869 |
| C-H | CN(C)c1c[c]cc2ccc(S)cc12 + [H] | 4.875 |
| C-H | CN(C)c1cc[c]c2ccc(S)cc12 + [H] | 4.927 |
| C-H | CN(C)c1cccc2[c]cc(S)cc12 + [H] | 4.901 |
| C-H | CN(C)c1cccc2c[c]c(S)cc12 + [H] | 4.898 |
| S-H | CN(C)c1cccc2ccc([S])cc12 + [H] | 3.428 |
| C-H | CN(C)c1cccc2ccc(S)[c]c12 + [H] | 4.877 |

## Cc1c[nH]c2cc(C(C)C)ccc12

| bond | radicals formed | bond dissociation enthalpy (eV) |
| --- | --- | --- |
| C-C | [CH3] + CC(C)c1ccc2[c]c[nH]c2c1 | 4.788 |
| C-C | Cc1c[nH]c2c[c]ccc12 + C[CH]C | 4.364 |
| C-C | C[CH]c1ccc2c(C)c[nH]c2c1 + [CH3] | 3.279 |
| C-H | [CH2]c1c[nH]c2cc(C(C)C)ccc12 + [H] | 3.859 |
| C-H | Cc1[c][nH]c2cc(C(C)C)ccc12 + [H] | 5.164 |
| N-H | CC1=C[N]c2cc(C(C)C)ccc21 + [H] | 3.861 |
| C-H | Cc1c[nH]c2[c]c(C(C)C)ccc12 + [H] | 4.900 |
| C-H | C[C](C)c1ccc2c(C)c[nH]c2c1 + [H] | 3.746 |
| C-H | [CH2]C(C)c1ccc2c(C)c[nH]c2c1 + [H] | 4.400 |
| C-H | Cc1c[nH]c2cc(C(C)C)[c]cc12 + [H] | 4.870 |
| C-H | Cc1c[nH]c2cc(C(C)C)c[c]c12 + [H] | 4.889 |